Bond strengths of COCCC=COc1ccccc1 (computed, isolated molecules, 298.15 K, ±2 kJ/mol)

| bond | radicals formed | bond dissociation enthalpy (kJ/mol) |
| --- | --- | --- |
| C-C | [CH2]OC + [CH2]C=COc1ccccc1 | 298 |
| C-O | COCCC=C[O] + [c]1ccccc1 | 319 |
| C-O | [CH]=CCCOC + [O]c1ccccc1 | 336 |
| C-O | [CH3] + [O]CCC=COc1ccccc1 | 356 |
| C-H | COC[CH]C=COc1ccccc1 + [H] | 359 |
| C-O | C[O] + [CH2]CC=COc1ccccc1 | 362 |
| C-H | CO[CH]CC=COc1ccccc1 + [H] | 401 |
| C-H | [CH2]OCCC=COc1ccccc1 + [H] | 402 |
| C-C | [CH2]COC + [CH]=COc1ccccc1 | 438 |
| C-H | COCCC=[C]Oc1ccccc1 + [H] | 456 |
| C-H | COCC[C]=COc1ccccc1 + [H] | 469 |
| C-H | COCCC=COc1c[c]ccc1 + [H] | 471 |
| C-H | COCCC=COc1[c]cccc1 + [H] | 473 |
| C-H | COCCC=COc1cc[c]cc1 + [H] | 475 |